Electron affinities of radicals (calculated, isolated molecules, 298.15 K, machine-learned potential, ±1.8 kJ/mol):

radical: anion | electron affinity (kJ/mol)
CS(=O)(=O)[CH]O[SiH3]: CS(=O)(=O)[CH-]O[SiH3] | 185
[CH2]S(=O)(=O)CO[SiH3]: [CH2-]S(=O)(=O)CO[SiH3] | 253